**Conformers (computed, gas phase, atoms numbered as in the SMILES, hydrogens last, ±0.1 kcal/mol)**

**CC(=O)Oc1ccnc(CN)n1**

{"conformer": "1", "shape": "C1-C2-O4-C5 179°; C2-O4-C5-C6 -46°; N8-C9-C10-N11 17°; C9-C10-N11-H20 -49°", "relative_energy_kcal_per_mol": 0.00}
{"conformer": "2", "shape": "C1-C2-O4-C5 -178°; C2-O4-C5-C6 47°; N8-C9-C10-N11 1°; C9-C10-N11-H20 59°", "relative_energy_kcal_per_mol": 0.02}
{"conformer": "3", "shape": "C1-C2-O4-C5 -177°; C2-O4-C5-C6 46°; N8-C9-C10-N11 -147°; C9-C10-N11-H20 -50°", "relative_energy_kcal_per_mol": 0.06}
{"conformer": "4", "shape": "C1-C2-O4-C5 -179°; C2-O4-C5-C6 44°; N8-C9-C10-N11 145°; C9-C10-N11-H20 51°", "relative_energy_kcal_per_mol": 0.10}
{"conformer": "5", "shape": "C1-C2-O4-C5 -176°; C2-O4-C5-C6 48°; N8-C9-C10-N11 149°; C9-C10-N11-H20 49°", "relative_energy_kcal_per_mol": 0.77}

**CC(=O)Oc1ccnc(Cl)n1**

{"conformer": "1", "shape": "C1-C2-O4-C5 -177°; C2-O4-C5-C6 44°", "relative_energy_kcal_per_mol": 0.00}
{"conformer": "2", "shape": "C1-C2-O4-C5 -39°; C2-O4-C5-C6 159°", "relative_energy_kcal_per_mol": 2.38}

**CC(=O)Oc1ccnc(O)n1**

{"conformer": "1", "shape": "C1-C2-O4-C5 178°; C2-O4-C5-C6 -42°; N8-C9-O10-H17 0°", "relative_energy_kcal_per_mol": 0.00}
{"conformer": "2", "shape": "C1-C2-O4-C5 177°; C2-O4-C5-C6 -45°; N8-C9-O10-H17 180°", "relative_energy_kcal_per_mol": 0.38}
{"conformer": "3", "shape": "C1-C2-O4-C5 38°; C2-O4-C5-C6 -159°; N8-C9-O10-H17 0°", "relative_energy_kcal_per_mol": 1.98}
{"conformer": "4", "shape": "C1-C2-O4-C5 35°; C2-O4-C5-C6 -149°; N8-C9-O10-H17 -178°", "relative_energy_kcal_per_mol": 3.23}

**CC(=O)Oc1ccnc(S(C)(=O)=O)n1**

{"conformer": "1", "shape": "C1-C2-O4-C5 -179°; C2-O4-C5-C6 41°; N8-C9-S10-C11 -2°", "relative_energy_kcal_per_mol": 0.00}
{"conformer": "2", "shape": "C1-C2-O4-C5 178°; C2-O4-C5-C6 -40°; N8-C9-S10-C11 176°", "relative_energy_kcal_per_mol": 0.36}
{"conformer": "3", "shape": "C1-C2-O4-C5 170°; C2-O4-C5-C6 124°; N8-C9-S10-C11 -169°", "relative_energy_kcal_per_mol": 0.51}
{"conformer": "4", "shape": "C1-C2-O4-C5 168°; C2-O4-C5-C6 127°; N8-C9-S10-C11 -163°", "relative_energy_kcal_per_mol": 0.52}
{"conformer": "5", "shape": "C1-C2-O4-C5 40°; C2-O4-C5-C6 -161°; N8-C9-S10-C11 8°", "relative_energy_kcal_per_mol": 1.55}

**CC(=O)Oc1nccc(C(N)=O)n1**

{"conformer": "1", "shape": "C1-C2-O4-C5 -179°; C2-O4-C5-N6 94°; C8-C9-C10-N11 -180°; C9-C10-N11-H19 2°", "relative_energy_kcal_per_mol": 0.00}
{"conformer": "2", "shape": "C1-C2-O4-C5 34°; C2-O4-C5-N6 36°; C8-C9-C10-N11 179°; C9-C10-N11-H19 -1°", "relative_energy_kcal_per_mol": 3.31}
{"conformer": "3", "shape": "C1-C2-O4-C5 -31°; C2-O4-C5-N6 136°; C8-C9-C10-N11 177°; C9-C10-N11-H19 -4°", "relative_energy_kcal_per_mol": 4.12}

**CC(=O)Oc1nccc(CN)n1**

{"conformer": "1", "shape": "C1-C2-O4-C5 -177°; C2-O4-C5-N6 -105°; C8-C9-C10-N11 127°; C9-C10-N11-H20 53°", "relative_energy_kcal_per_mol": 0.00}
{"conformer": "2", "shape": "C1-C2-O4-C5 180°; C2-O4-C5-N6 -92°; C8-C9-C10-N11 -14°; C9-C10-N11-H20 164°", "relative_energy_kcal_per_mol": 0.05}
{"conformer": "3", "shape": "C1-C2-O4-C5 -178°; C2-O4-C5-N6 -100°; C8-C9-C10-N11 -16°; C9-C10-N11-H20 -78°", "relative_energy_kcal_per_mol": 0.06}
{"conformer": "4", "shape": "C1-C2-O4-C5 -179°; C2-O4-C5-N6 -94°; C8-C9-C10-N11 -141°; C9-C10-N11-H20 64°", "relative_energy_kcal_per_mol": 0.18}
{"conformer": "5", "shape": "C1-C2-O4-C5 179°; C2-O4-C5-N6 -88°; C8-C9-C10-N11 -139°; C9-C10-N11-H20 64°", "relative_energy_kcal_per_mol": 0.18}